Isomers (calculated, isolated molecules, 298.15 K, ±0.2 kcal/mol):

C7H8O5:

isomer: ΔH relative to the lowest isomer listed (kcal/mol)
COC(=O)[C@H]1C[C@@H](C=O)C(=O)O1: 0.0
COC(=O)[C@H]1C[C@H](C=O)C(=O)O1: 0.1

C2H3BN2O2S:

OB(O)c1csnn1: 0.0
OB(O)c1cnns1: 3.6

C13H14F2:

FC(F)/C(=C/Cc1ccccc1)C1CC1: 0.0
FC(F)/C(=C\Cc1ccccc1)C1CC1: 0.9